Bond strengths (computed, isolated molecules, 298.15 K, some bonds left out, ±3 kJ/mol)

CC(C)c1cccc(C=CCC(N)=O)c1

bond: radicals formed, bond dissociation enthalpy (kJ/mol)
C-C: [CH2]C=Cc1cccc(C(C)C)c1 + N[C]=O, 286.9
C-H: CC(C)c1cccc(C=C[CH]C(N)=O)c1 + hydrogen atom ([H]), 326.2
C-H: C[C](C)c1cccc(C=CCC(N)=O)c1 + hydrogen atom ([H]), 363.0
C-C: [CH]=Cc1cccc(C(C)C)c1 + [CH2]C(N)=O, 410.8
C-N: CC(C)c1cccc(C=CC[C]=O)c1 + amino radical ([NH2]), 414.9
C-C: isopropyl radical (C[CH]C) + NC(=O)CC=Cc1c[c]ccc1, 422.1
C-H: [CH2]C(C)c1cccc(C=CCC(N)=O)c1 + hydrogen atom ([H]), 424.8
C-H: CC(C)c1cccc([C]=CCC(N)=O)c1 + hydrogen atom ([H]), 438.8
C-H: CC(C)c1cccc(C=[C]CC(N)=O)c1 + hydrogen atom ([H]), 452.3
C-H: CC(C)c1[c]c(C=CCC(N)=O)ccc1 + hydrogen atom ([H]), 465.6
C-H: CC(C)c1cc[c]c(C=CCC(N)=O)c1 + hydrogen atom ([H]), 469.7
C-H: CC(C)c1c[c]cc(C=CCC(N)=O)c1 + hydrogen atom ([H]), 470.6
N-H: CC(C)c1cccc(C=CCC([NH])=O)c1 + hydrogen atom ([H]), 471.7
C-H: CC(C)c1[c]ccc(C=CCC(N)=O)c1 + hydrogen atom ([H]), 472.5
C-C: CC(C)c1c[c]ccc1 + [CH]=CCC(N)=O, 491.1

C=CC(CC(C=C)c1ccc(N)cc1)C(=O)O

C-C: [CH2]C(C=C)C(=O)O + C=C[CH]c1ccc(N)cc1, 285.9
C-C: C=C[CH]C(=O)O + [CH2]C(C=C)c1ccc(N)cc1, 300.7
C-C: C=C[CH]CC(C=C)c1ccc(N)cc1 + O=[C]O, 326.1
C-H: C=C[C](CC(C=C)c1ccc(N)cc1)C(=O)O + hydrogen atom ([H]), 331.2
C-H: C=C[C](CC(C=C)C(=O)O)c1ccc(N)cc1 + hydrogen atom ([H]), 332.2
C-C: C=CC(C[CH]c1ccc(N)cc1)C(=O)O + vinyl radical ([CH]=C), 366.2
C-C: C=C[CH]CC(C=C)C(=O)O + Nc1cc[c]cc1, 372.3
N-H: C=CC(CC(C=C)c1ccc([NH])cc1)C(=O)O + hydrogen atom ([H]), 378.8
C-C: vinyl radical ([CH]=C) + C=CC(C[CH]C(=O)O)c1ccc(N)cc1, 391.0
C-H: C=CC([CH]C(C=C)c1ccc(N)cc1)C(=O)O + hydrogen atom ([H]), 418.7
C-N: C=CC(CC(C=C)c1cc[c]cc1)C(=O)O + amino radical ([NH2]), 436.2
C-H: C=[C]C(CC(C=C)C(=O)O)c1ccc(N)cc1 + hydrogen atom ([H]), 450.1
C-O: C=CC([C]=O)CC(C=C)c1ccc(N)cc1 + hydroxyl radical ([OH]), 454.9
C-H: C=[C]C(CC(C=C)c1ccc(N)cc1)C(=O)O + hydrogen atom ([H]), 455.6
O-H: C=CC(CC(C=C)c1ccc(N)cc1)C([O])=O + hydrogen atom ([H]), 457.2
C-H: [CH]=CC(CC(C=C)C(=O)O)c1ccc(N)cc1 + hydrogen atom ([H]), 466.0
C-H: [CH]=CC(CC(C=C)c1ccc(N)cc1)C(=O)O + hydrogen atom ([H]), 467.2
C-H: C=CC(CC(C=C)c1[c]cc(N)cc1)C(=O)O + hydrogen atom ([H]), 469.0
C-H: C=CC(CC(C=C)c1c[c]c(N)cc1)C(=O)O + hydrogen atom ([H]), 473.2